Calculated positions (Å), a relaxed molecule. Atoms in the order of the SMILES, hydrogens last

# CC#N (acetonitrile)

Angles: C1–C2–N3 180°

C1: at (0.198, -0.430, 0.142)
C2: at (-0.385, 0.839, -0.277)
N3: at (-0.846, 1.845, -0.609)
H4: at (-0.178, -0.703, 1.125)
H5: at (1.280, -0.343, 0.187)
H6: at (-0.067, -1.209, -0.567)